Geometry and vibrations, computed (gas phase, Å, at the energy minimum)

C=CC(=C)[C@@H]1C[C@](Cl)(S(C)(=O)=O)CN([C@H](N)NC(C)=O)[C@@H]1N, C13H23ClN4O3S

Vibrational wavenumbers, cm⁻¹: 34, 46, 47, 52, 58, 64, 81, 89, 118, 135, 138, 169, 179, 185, 191, 208, 217, 230, 243, 254, 281, 287, 297, 327, 334, 356, 360, 387, 417, 424, 449, 462, 478, 487, 510, 524, 540, 559, 567, 590, 611, 639, 645, 678, 710, 763, 779, 825, 839, 859, 896, 916, 920, 926, 933, 951, 956, 973, 979, 987, 1005, 1021, 1024, 1041, 1053, 1060, 1062, 1072, 1121, 1152, 1163, 1185, 1194, 1206, 1249, 1263, 1270, 1280, 1299, 1324, 1328, 1341, 1349, 1360, 1375, 1382, 1388, 1398, 1412, 1422, 1427, 1434, 1447, 1459, 1464, 1475, 1477, 1480, 1494, 1496, 1540, 1634, 1643, 1655, 1684, 1747, 3032, 3038, 3048, 3054, 3062, 3066, 3083, 3123, 3131, 3146, 3149, 3154, 3159, 3163, 3167, 3191, 3244, 3245, 3507, 3508, 3593, 3600, 3629
Zero-point energy: 978.6 kJ/mol
Entropy at 298.15 K (vibrations below 60 cm^-1 counted as 60): 684.7 J/(mol K)
Rotational constants (GHz): 0.367, 0.184, 0.149

45
C13H23ClN4O3S
O -3.606 0.995 0.213
H 3.084 0.983 -3.386
H 2.376 -0.372 -4.337
H 1.921 -2.906 1.919
C -0.997 1.384 -0.804
C 1.368 -1.626 -0.226
H -1.622 0.493 -0.913
H -3.044 3.953 1.469
N -0.771 2.065 -2.067
C -1.413 -2.267 2.385
H 1.232 1.391 2.206
C 1.501 -0.692 -1.422
N -1.736 2.270 0.062
O 4.103 -0.562 -1.287
C 0.132 0.194 0.992
C -2.537 -1.704 1.926
H 2.256 -1.467 0.387
H 4.142 -0.271 -4.081
C -3.514 2.975 1.549
H 1.436 1.452 -1.827
H 1.201 -0.178 2.688
N 1.254 0.433 1.883
C 0.920 -2.902 2.321
H 2.323 0.949 -0.383
H 1.356 -2.661 -0.565
H -4.587 3.067 1.413
O 3.113 -2.433 -2.583
C 1.427 0.776 -0.978
C 0.113 -1.295 0.576
H -3.331 2.579 2.548
H 0.736 -3.516 3.193
C -0.080 -2.190 1.776
H -3.468 -1.842 2.456
Cl 0.234 -1.071 -2.640
H -0.754 -1.428 -0.077
H -0.597 1.385 -2.797
H -1.234 3.069 0.410
H -1.463 -2.859 3.292
H -2.585 -1.100 1.030
H -1.627 2.545 -2.312
N 0.278 1.092 -0.150
C -2.979 1.987 0.544
S 3.108 -1.056 -2.194
H -0.834 0.428 1.447
C 3.162 -0.066 -3.655

C=CC(=C)[C@@H]1CCC[C@H]1C, C10H16

Vibrational wavenumbers, cm⁻¹: 20, 66, 142, 154, 168, 201, 222, 270, 349, 409, 454, 501, 521, 551, 621, 690, 768, 780, 811, 885, 893, 913, 918, 924, 944, 987, 1000, 1018, 1026, 1047, 1061, 1082, 1143, 1180, 1196, 1221, 1268, 1285, 1290, 1323, 1324, 1328, 1337, 1341, 1381, 1415, 1421, 1434, 1470, 1494, 1500, 1503, 1508, 1522, 1643, 1685, 2997, 3013, 3028, 3032, 3052, 3064, 3089, 3099, 3101, 3114, 3117, 3147, 3151, 3159, 3240, 3245
Zero-point energy: 617.6 kJ/mol
Entropy at 298.15 K (vibrations below 60 cm^-1 counted as 60): 421.0 J/(mol K)
Rotational constants (GHz): 1.875, 1.014, 0.804

26
C10H16
H 0.848 -3.497 0.099
C 0.169 -2.670 -0.076
C 0.720 -1.339 0.202
H -1.155 -0.357 0.299
H 1.308 1.399 0.322
H 0.751 0.468 2.584
H -1.791 -2.159 -0.706
H -1.632 2.126 0.286
H 0.748 0.077 -2.013
C 0.268 1.184 0.594
C -0.625 2.187 -0.136
H 0.375 2.191 2.506
H 0.093 2.288 -2.186
H 2.446 -0.306 0.889
H -0.932 -0.410 -2.098
C -0.233 0.227 -1.560
C -0.629 1.721 -1.601
H -0.285 3.215 -0.017
H -1.602 1.871 -2.066
C 1.980 -1.252 0.654
C 0.116 1.211 2.103
H 2.575 -2.144 0.796
H -1.383 -3.956 -0.680
C -0.144 -0.136 -0.063
H -0.918 0.999 2.380
C -1.068 -2.937 -0.511

C=CC(=C)c1ncc(C(=O)Nc2n[nH]nc2S(N)(=O)=O)nn1, C10H10N8O3S

Vibrational wavenumbers, cm⁻¹: 19, 20, 49, 52, 68, 100, 118, 123, 127, 150, 168, 175, 227, 240, 281, 286, 301, 322, 362, 376, 386, 413, 426, 436, 455, 517, 526, 534, 553, 561, 566, 591, 620, 640, 660, 688, 714, 738, 756, 760, 768, 824, 853, 911, 920, 925, 942, 952, 990, 997, 1016, 1061, 1071, 1088, 1106, 1144, 1172, 1201, 1209, 1217, 1270, 1279, 1328, 1339, 1360, 1370, 1409, 1421, 1439, 1464, 1472, 1515, 1529, 1555, 1558, 1601, 1608, 1634, 1685, 1758, 3153, 3162, 3172, 3204, 3264, 3269, 3525, 3572, 3662, 3671
Zero-point energy: 590.5 kJ/mol
Entropy at 298.15 K (vibrations below 60 cm^-1 counted as 60): 606.5 J/(mol K)
Rotational constants (GHz): 0.689, 0.115, 0.107

32
C10H10N8O3S
O 0.267 -1.327 -3.309
N -2.041 -2.337 -3.505
O -1.542 -1.090 -0.973
C 0.284 -3.259 -0.931
N 0.434 -2.027 -0.308
C 0.640 2.332 1.690
C -0.089 -3.584 -2.248
H 0.771 5.355 3.452
H 3.160 2.944 2.135
H 1.225 -1.874 0.301
C 0.245 4.524 2.996
C 2.473 3.671 2.538
H -2.475 -2.321 -4.415
C -1.091 4.507 3.063
N 1.417 1.236 1.748
N 1.047 0.167 1.068
N 0.322 -5.316 -1.188
C -0.085 0.199 0.373
N 0.542 -4.385 -0.273
H 0.457 -6.291 -0.986
C -0.481 -1.031 -0.378
N -0.063 -4.910 -2.376
H -1.807 1.359 -0.209
S -0.434 -2.532 -3.610
C -0.883 1.340 0.351
H 2.878 4.533 3.049
C 1.143 3.521 2.415
H -1.609 5.311 3.564
H -1.684 3.724 2.620
O -0.193 -3.248 -4.814
N -0.517 2.423 1.013
H -2.313 -1.611 -2.856

C=CC(=C)c1snnc1C(=O)OC, C8H8N2O2S

Vibrational wavenumbers, cm⁻¹: 22, 55, 100, 104, 119, 136, 158, 175, 198, 267, 317, 356, 365, 440, 474, 512, 559, 602, 632, 664, 691, 771, 791, 806, 842, 908, 922, 934, 946, 1007, 1040, 1059, 1119, 1186, 1212, 1258, 1290, 1320, 1328, 1381, 1426, 1465, 1479, 1497, 1507, 1546, 1643, 1685, 1780, 3067, 3149, 3152, 3155, 3170, 3186, 3247, 3252
Zero-point energy: 397.6 kJ/mol
Entropy at 298.15 K (vibrations below 60 cm^-1 counted as 60): 474.3 J/(mol K)
Rotational constants (GHz): 0.932, 0.639, 0.455

21
C8H8N2O2S
C 1.333 -0.243 2.630
S 0.081 2.712 1.467
C 2.313 -0.133 0.389
H -2.813 -2.301 -1.307
O -2.189 -0.323 -1.404
H 3.191 0.066 -1.512
N -1.706 1.967 -0.053
H 1.661 1.062 -1.232
H -3.343 -1.328 -2.709
N -1.334 3.009 0.595
C -2.519 -1.561 -2.046
O -0.572 -1.426 -0.296
C 2.391 0.361 -0.850
C -0.885 0.886 0.114
C -1.182 -0.413 -0.536
C 0.186 1.106 0.953
H 0.575 0.014 3.355
C 1.282 0.208 1.368
H 3.062 -0.833 0.738
H -1.665 -1.934 -2.605
H 2.135 -0.898 2.942